Enthalpies of homolysis of CCOc1ccc(C(C)=O)c(Oc2cnno2)c1, calculated (isolated molecules, 298.15 K, some bonds left out, from a machine-learned potential, ±0.03 eV):

| bond | radicals formed | enthalpy of homolysis (eV) |
| --- | --- | --- |
| C-C | [CH3] + [CH2]Oc1ccc(C(C)=O)c(Oc2cnno2)c1 | 3.907 |
| C-O | [CH2]C + CC(=O)c1ccc([O])cc1Oc1cnno1 | 3.084 |
| C-O | CC[O] + CC(=O)c1cc[c]cc1Oc1cnno1 | 4.530 |
| C-C | CCOc1cc[c]c(Oc2cnno2)c1 + C[C]=O | 4.277 |
| C-C | CCOc1ccc([C]=O)c(Oc2cnno2)c1 + [CH3] | 3.687 |
| C-O | CCOc1c[c]c(C(C)=O)cc1 + [O]c1cnno1 | 3.042 |
| C-H | [CH2]COc1ccc(C(C)=O)c(Oc2cnno2)c1 + [H] | 4.479 |
| C-H | C[CH]Oc1ccc(C(C)=O)c(Oc2cnno2)c1 + [H] | 4.204 |
| C-H | CCOc1[c]cc(C(C)=O)c(Oc2cnno2)c1 + [H] | 4.920 |
| C-H | CCOc1c[c]c(C(C)=O)c(Oc2cnno2)c1 + [H] | 4.990 |
| C-H | [CH2]C(=O)c1ccc(OCC)cc1Oc1cnno1 + [H] | 4.161 |
| C-H | CCOc1ccc(C(C)=O)c(Oc2[c]nno2)c1 + [H] | 5.321 |
| C-H | CCOc1[c]c(Oc2cnno2)c(C(C)=O)cc1 + [H] | 4.970 |